## Proton affinities of C=CC=C(Cl)C(=O)c1ccc(C)cc1, computed (isolated molecules, 298.15 K, ±2 kJ/mol)

ion formed: atom | proton affinity (kJ/mol)
- C=CC=C(Cl)C(=[OH+])c1ccc(C)cc1: O | 898